Computed isomers of C14H19N5OS (gas phase, 298.15 K, from a machine-learned potential, ±4 kJ/mol):

isomer	ΔH relative to the lowest isomer listed (kJ/mol)
CC(C)c1cc(NC(=O)c2nsc(C(C)(C)C)n2)cnn1	0
N[C@H]1CCCc2nnc(/C=N/[C@@H]3C[C@@H]4SCC[C@@H]4O3)nc21	124
c1ccc(Nc2ncon2)c(CN[C@H]2CCNCCS2)c1	138